## Bonds broken and formed (calculated, gas phase, 298.15 K, bond dissociation enthalpies in kcal/mol, ±0.5 kcal/mol)

CC(C)(C)c1c[nH]c(S)n1 + hydrogen ([H][H]) -> CC(C)(C)c1c[nH]cn1 + hydrogen sulfide (S)
Broken: C-S in CC(C)(C)c1c[nH]c(S)n1 91.3, H-H in hydrogen ([H][H]) 104.1
Formed: C-H in CC(C)(C)c1c[nH]cn1 116.3, S-H in hydrogen sulfide (S) 90.9
ΔH = 195.4 - 207.2 = -11.8 kcal/mol